Calculated positions (Å), relaxed positions (Å), forces (kcal/mol/Å, ±0.2) and work on the way back, half of force times distance (kcal/mol), distorted molecules. Atoms in the order of the SMILES, hydrogens last

CC(C)(C)CO[SiH2]CO

| atom | x (Å) | y (Å) | z (Å) | x0 (Å) | y0 (Å) | z0 (Å) | Fx (kcal/mol/Å) | Fy (kcal/mol/Å) | Fz (kcal/mol/Å) | work (kcal/mol) |
| --- | --- | --- | --- | --- | --- | --- | --- | --- | --- | --- |
| C1 | -1.712 | 0.743 | 1.017 | -1.719 | 0.811 | 0.979 | -39.8 | 75.1 | -23.6 | 3.1 |
| C2 | -0.268 | 0.866 | 1.211 | -0.207 | 0.863 | 1.174 | 75.7 | -34.0 | -58.6 | 3.4 |
| C3 | 0.308 | -0.328 | 1.961 | 0.252 | -0.324 | 2.015 | -95.2 | 14.1 | 63.3 | 4.4 |
| C4 | 0.160 | 2.136 | 1.846 | 0.182 | 2.167 | 1.865 | 52.2 | 24.8 | 36.5 | 1.3 |
| C5 | 0.510 | 0.801 | -0.211 | 0.488 | 0.839 | -0.180 | -71.6 | 9.3 | 5.5 | 1.0 |
| O6 | 0.186 | -0.412 | -0.963 | 0.167 | -0.350 | -0.889 | -32.2 | 49.5 | 119.9 | 6.3 |
| Si7 | 0.701 | -0.684 | -2.374 | 0.738 | -0.671 | -2.394 | 66.4 | 1.4 | -102.0 | 2.3 |
| C8 | 0.046 | -2.358 | -2.742 | 0.108 | -2.403 | -2.713 | 76.2 | -33.0 | -53.2 | 2.3 |
| O9 | 0.456 | -3.226 | -1.719 | 0.398 | -3.252 | -1.597 | -26.8 | 16.6 | 103.8 | 6.9 |
| H10 | -2.212 | 0.822 | 1.980 | -2.225 | 0.837 | 1.944 | -6.3 | -3.7 | -2.0 | 0.0 |
| H11 | -2.000 | -0.105 | 0.475 | -2.013 | -0.101 | 0.463 | -7.1 | -36.1 | -9.6 | 0.0 |
| H12 | -2.106 | 1.620 | 0.331 | -2.066 | 1.663 | 0.392 | 16.1 | -31.5 | 33.7 | 0.7 |
| H13 | 1.312 | -0.229 | 2.154 | 1.332 | -0.298 | 2.169 | 53.6 | 0.2 | 6.3 | 0.6 |
| H14 | 0.013 | -1.256 | 1.536 | -0.001 | -1.266 | 1.531 | 4.1 | -17.1 | -17.0 | 0.1 |
| H15 | -0.261 | -0.355 | 2.989 | -0.229 | -0.303 | 2.992 | 28.0 | 1.6 | -33.5 | 0.4 |
| H16 | -0.267 | 2.245 | 2.851 | -0.292 | 2.231 | 2.844 | -0.3 | -1.3 | -3.8 | 0.0 |
| H17 | 1.301 | 2.259 | 1.993 | 1.262 | 2.230 | 2.010 | -35.7 | -18.8 | -3.4 | 0.9 |
| H18 | -0.035 | 3.045 | 1.320 | -0.135 | 3.032 | 1.281 | -18.7 | 9.8 | -16.0 | 1.2 |
| H19 | 1.548 | 0.873 | -0.055 | 1.573 | 0.898 | -0.037 | 31.2 | -2.5 | 4.6 | 0.4 |
| H20 | 0.158 | 1.700 | -0.772 | 0.173 | 1.711 | -0.765 | 7.1 | -15.9 | 0.4 | 0.0 |
| H21 | 2.253 | -0.576 | -2.369 | 2.216 | -0.606 | -2.398 | -24.5 | -5.6 | -2.1 | 0.6 |
| H22 | 0.234 | 0.306 | -3.383 | 0.219 | 0.301 | -3.382 | -1.2 | 0.2 | 2.1 | 0.0 |
| H23 | 0.669 | -2.887 | -3.617 | 0.596 | -2.847 | -3.581 | -42.8 | 37.7 | 24.3 | 2.8 |
| H24 | -0.995 | -2.356 | -2.909 | -0.967 | -2.391 | -2.925 | -30.9 | -6.3 | -10.7 | -0.2 |
| H25 | 0.162 | -2.787 | -0.808 | 0.151 | -2.774 | -0.802 | 22.5 | -34.3 | -64.9 | -0.5 |

Sum of the work: 38.0 kcal/mol. Energy above the relaxed shape: 38.6 kcal/mol

Nc1ccc(CSSCc2ccco2)cc1

| atom | x (Å) | y (Å) | z (Å) | x0 (Å) | y0 (Å) | z0 (Å) | Fx (kcal/mol/Å) | Fy (kcal/mol/Å) | Fz (kcal/mol/Å) | work (kcal/mol) |
| --- | --- | --- | --- | --- | --- | --- | --- | --- | --- | --- |
| N1 | 1.442 | 1.352 | -3.151 | 1.507 | 1.296 | -3.317 | 51.4 | 80.9 | -120.3 | 9.4 |
| C2 | 0.670 | 0.402 | -2.635 | 0.681 | 0.399 | -2.639 | 104.8 | -123.3 | 5.4 | 0.8 |
| C3 | 1.097 | -0.994 | -2.330 | 1.072 | -0.927 | -2.445 | 128.8 | 211.9 | -162.3 | 14.8 |
| C4 | 0.262 | -1.579 | -1.597 | 0.271 | -1.798 | -1.717 | 64.3 | -295.0 | 32.3 | 30.7 |
| C5 | -0.907 | -1.395 | -1.117 | -0.932 | -1.376 | -1.159 | -151.3 | 114.2 | 4.4 | 2.9 |
| C6 | -1.747 | -2.288 | -0.233 | -1.735 | -2.290 | -0.293 | 146.8 | 3.5 | 5.4 | 0.7 |
| S7 | -1.472 | -1.895 | 1.536 | -1.570 | -1.912 | 1.492 | -95.2 | -1.7 | -5.7 | 4.8 |
| S8 | 0.387 | -2.039 | 1.899 | 0.411 | -2.144 | 1.835 | -43.4 | -227.1 | 70.0 | 9.2 |
| C9 | 0.923 | -0.728 | 1.392 | 1.132 | -0.495 | 1.460 | 180.9 | 276.1 | 29.1 | 52.1 |
| C10 | 0.474 | 0.671 | 2.015 | 0.556 | 0.605 | 2.251 | 43.9 | -94.2 | 137.4 | 21.1 |
| C11 | -0.494 | 1.600 | 1.930 | -0.282 | 1.624 | 1.928 | 45.5 | -63.8 | -191.6 | 4.2 |
| C12 | -0.514 | 2.287 | 3.001 | -0.508 | 2.357 | 3.138 | -39.6 | 121.7 | 235.5 | 20.3 |
| C13 | 0.167 | 1.749 | 4.184 | 0.207 | 1.722 | 4.096 | -24.0 | -77.5 | -297.4 | 13.7 |
| O14 | 0.891 | 0.616 | 3.515 | 0.864 | 0.651 | 3.578 | -46.7 | 56.7 | -16.9 | 1.1 |
| C15 | -1.407 | -0.001 | -1.594 | -1.321 | -0.051 | -1.362 | -71.7 | -145.3 | 165.9 | 19.8 |
| C16 | -0.432 | 0.716 | -2.063 | -0.532 | 0.827 | -2.088 | -128.5 | 219.9 | -20.4 | 18.9 |
| H17 | 0.869 | 2.088 | -3.709 | 1.023 | 2.072 | -3.736 | 25.7 | -34.9 | 39.2 | 1.7 |
| H18 | 2.184 | 1.092 | -3.893 | 2.143 | 0.866 | -3.967 | -34.3 | -1.5 | 46.8 | -0.9 |
| H19 | 2.115 | -1.053 | -2.915 | 2.009 | -1.273 | -2.862 | -44.2 | -37.8 | 41.3 | 7.6 |
| H20 | 0.614 | -2.868 | -1.640 | 0.597 | -2.819 | -1.567 | -19.3 | 73.1 | 22.9 | 2.8 |
| H21 | -1.419 | -3.286 | -0.430 | -1.458 | -3.330 | -0.449 | -5.5 | -19.1 | 1.0 | 0.5 |
| H22 | -2.661 | -2.086 | -0.498 | -2.807 | -2.185 | -0.474 | -124.9 | 14.0 | -18.1 | 8.2 |
| H23 | 1.032 | -0.181 | 0.539 | 1.022 | -0.290 | 0.399 | 8.5 | -20.9 | -98.0 | 8.0 |
| H24 | 2.145 | -0.858 | 1.836 | 2.191 | -0.631 | 1.687 | -67.9 | 18.2 | -31.8 | 2.9 |
| H25 | -0.690 | 1.965 | 0.891 | -0.681 | 1.816 | 0.948 | -17.7 | -9.3 | 27.2 | 1.4 |
| H26 | -1.197 | 3.154 | 3.045 | -1.117 | 3.233 | 3.273 | 14.8 | -7.4 | 9.5 | 1.4 |
| H27 | 0.348 | 1.983 | 5.092 | 0.351 | 1.896 | 5.147 | 29.2 | 33.5 | 134.7 | 2.3 |
| H28 | -2.317 | 0.295 | -0.886 | -2.247 | 0.304 | -0.927 | 40.6 | 2.8 | -54.4 | 2.5 |
| H29 | -0.809 | 1.922 | -2.229 | -0.848 | 1.852 | -2.229 | 28.9 | -67.8 | 8.9 | 1.8 |

Sum of the work: 264.5 kcal/mol. Energy above the relaxed shape: 271.3 kcal/mol